## Binding of pairs of molecules (calculated, isolated molecules, best geometry found, against the relaxed molecules far apart, ±0.4 kJ/mol)

{"pair": "C=CN(C)CN with fluoroform (FC(F)F)", "interaction_energy_kj_per_mol": -18}

21
C=CN(C)CN and FC(F)F, interaction energy -18 kJ/mol
C -0.70 -1.02 2.01
C -0.86 -0.13 1.01
N -0.23 -0.15 -0.22
C 0.54 -1.32 -0.56
C -0.93 0.49 -1.32
N -2.02 -0.24 -1.93
H -0.08 -1.90 1.91
H -1.20 -0.85 2.95
H -1.51 0.72 1.15
H -0.08 -2.23 -0.59
H 1.32 -1.48 0.19
H 1.01 -1.17 -1.52
H -1.32 1.44 -0.95
H -0.20 0.71 -2.10
H -2.72 -0.49 -1.24
H -1.70 -1.09 -2.36
F 1.30 2.67 0.30
C 2.09 1.69 0.75
F 2.70 1.14 -0.30
F 3.03 2.24 1.53
H 1.52 0.96 1.30